## Computed geometry (isolated molecules, Å, at the energy minimum)

41
C13H26NP
C -2.6220 3.4067 -1.8762
H -1.5657 4.1980 1.6482
H 0.5351 1.2096 -1.5524
H -3.4488 2.7971 -1.5055
H -2.5921 5.0891 0.5319
H -0.2393 -2.9163 0.6212
C 2.9455 -2.4214 0.8858
H -0.8690 2.0084 1.8805
C -0.5066 0.9094 -1.4017
H 3.0351 -4.4110 0.4965
C -0.6095 -0.6103 -1.2448
H -1.0379 1.1961 -2.3111
C -2.2024 4.0997 0.7711
H -2.9856 4.4181 -2.0562
H -1.5158 -0.8471 -0.6782
H 1.7787 0.2287 0.2785
C -0.3055 1.5371 1.0725
H 1.9211 -3.5025 -1.4427
H 1.3343 -2.0471 2.2146
C 1.4086 -3.7423 -0.4964
P -1.2362 3.4834 -0.6679
H 2.5476 -0.7852 2.2197
H 1.3950 -1.2966 -1.3364
H 0.4033 0.1599 2.5269
C 0.5887 -1.3082 -0.5946
H -0.8602 -0.5124 1.5296
C 1.1256 -0.5685 0.6494
H 3.7872 -2.6036 1.5538
H 3.3551 -1.9692 -0.0313
C 0.0404 0.1089 1.4973
H 0.6305 2.0999 0.9804
H 1.0316 -4.7623 -0.5821
N 2.3162 -3.7148 0.6398
H -0.7489 -1.0655 -2.2281
H -2.2822 3.0050 -2.8290
C 1.9816 -1.4525 1.5653
C 0.2341 -2.7819 -0.3551
H -0.5064 -3.0747 -1.1038
H -2.1198 1.3119 -0.0542
C -1.1010 1.6858 -0.2239
H -3.0405 3.4407 1.0087

Structure: CP(C)[C@H]1CC[C@@H]2CCNCC[C@@H]2CC1

14
C4H7ClS2
H 0.8426 1.4501 1.8980
C -0.0747 0.8314 0.0448
C -1.3731 -1.5828 0.1265
C 0.2087 -0.0018 -1.1983
H -1.4450 -2.3626 0.8798
Cl 2.4292 1.8955 0.2237
S -1.4524 0.0446 0.9448
S 0.2062 -1.7382 -0.7152
H -0.5555 0.1720 -1.9542
C 1.1144 0.9398 0.9800
H -0.4051 1.8286 -0.2460
H -2.1968 -1.6703 -0.5774
H 1.5155 -0.0434 1.2085
H 1.1860 0.2371 -1.6149

Structure: ClC[C@H]1CSCS1

21
C8H12O
C 1.9198 -1.2343 -0.1126
H -2.7739 2.4531 -0.9259
C 0.4081 -1.2020 -0.0558
H 2.0976 -3.1915 -0.9814
H -2.1841 -0.4805 0.0025
C 0.0259 1.3032 0.4030
H 2.3186 -1.8657 -2.1104
H 3.6087 -2.2428 -0.9483
C -1.2929 1.5295 0.3007
C -2.1332 2.6938 -0.0765
H 0.0671 -2.1959 0.2525
H -2.2206 0.0715 1.6906
H 0.2000 -0.3066 1.8852
C 2.5341 -2.1996 -1.0946
H 0.0320 -1.0579 -1.0742
H -1.5165 3.5511 -0.3410
H -2.7872 2.9814 0.7479
C -0.1365 -0.1305 0.8632
H 0.9054 1.9099 0.2384
C -1.6737 0.1312 0.7490
O 2.6012 -0.5175 0.5874

Structure: CC(=O)C[C@H]1C=C(C)C1

21
C8H10O2S
C 0.4289 -0.2026 0.4610
C -1.7962 0.0672 -3.0085
H -2.1559 0.8839 -3.6295
H -2.2725 0.1176 -2.0329
C 1.7380 1.4436 2.4612
H 0.6322 0.1195 3.6605
H 0.0226 -2.0771 -2.3605
H -2.0348 -0.8807 -3.4852
S -0.0125 0.2792 -2.8794
C 0.4873 0.7771 2.8011
C -0.2296 -1.0392 -0.5140
C -0.1089 -0.0460 1.6966
H -0.2602 1.5131 3.1033
O -1.2992 -1.6201 -0.2776
H 1.4765 -1.1962 -1.8156
H -1.5577 -1.1380 1.2860
H 1.3485 0.3016 0.2139
C 2.7700 1.9982 2.1829
C 0.3898 -1.1734 -1.8787
O -1.2452 -0.6193 2.0717
H 3.6790 2.4914 1.9435

Structure: C#CC/C(O)=C/C(=O)CSC

17
C5H8O4
C 1.3590 -0.1949 -0.3055
H 1.9057 0.7399 -0.3613
O 0.3707 -2.5622 -1.7042
C -0.5252 1.1117 0.4998
H -1.9603 2.5846 2.1308
H 0.6164 -3.3671 -2.1735
H 2.9333 -1.6016 -0.0273
O -1.7968 0.9267 0.8938
H -3.4718 1.8168 1.5686
O 0.0108 2.1929 0.4739
O 1.3393 -2.6161 -0.6190
C 0.0962 -0.1726 0.1163
C 2.0970 -1.4279 -0.7086
H -2.5010 2.8314 0.4638
C -2.4710 2.1245 1.2890
H 2.5010 -1.3184 -1.7181
H -0.5035 -1.0675 0.1815

Structure: COC(=O)/C=C/COO

17
C5H8O4
H 0.2510 1.0387 -1.8862
O 0.2493 -2.1641 1.0602
C -1.0530 -0.4211 0.2440
H 1.3264 -3.6939 1.8026
H 1.9087 -3.0900 0.2256
H 0.5580 1.8889 -0.3754
C 0.2841 -1.0272 0.3462
C 1.5167 -2.8132 1.2008
O 1.2970 -0.5788 -0.1411
H -0.7721 4.2860 -0.6817
C -1.2618 0.7388 -0.3868
H -2.2674 1.1373 -0.4258
C -0.2248 1.5788 -1.0681
O -1.3563 3.5219 -0.6216
H -1.8692 -0.9545 0.7076
O -0.8125 2.7067 -1.6946
H 2.2260 -2.1542 1.6942

Structure: COC(=O)/C=C\COO